# Calculated bond dissociation enthalpies of CCCC=COS(C)(=O)=O (isolated molecules, 298.15 K, from a machine-learned potential, ±2 kJ/mol)

bond: radicals formed; bond dissociation enthalpy (kJ/mol)
- O-S: CCCC=C[O] + C[S](=O)=O; 230
- C-C: [CH2]C + [CH2]C=COS(C)(=O)=O; 314
- C-S: CCCC=CO[S](=O)=O + [CH3]; 329
- C-H: CC[CH]C=COS(C)(=O)=O + [H]; 360
- C-C: [CH3] + [CH2]CC=COS(C)(=O)=O; 378
- C-H: C[CH]CC=COS(C)(=O)=O + [H]; 415
- C-O: [CH]=CCCC + CS([O])(=O)=O; 418
- C-H: [CH2]CCC=COS(C)(=O)=O + [H]; 426
- C-H: [CH2]S(=O)(=O)OC=CCCC + [H]; 439
- C-C: [CH2]CC + [CH]=COS(C)(=O)=O; 440
- C-H: CCC[C]=COS(C)(=O)=O + [H]; 465
- C-H: CCCC=[C]OS(C)(=O)=O + [H]; 473